# Effects of one substituent (computed, isolated molecules, 298.15 K, machine-learned potential, ±0.02 eV)

## Bond dissociation enthalpy

substituent	molecule	product	bond dissociation enthalpy (eV)
formyl	O=CC(O)(O)C[SiH3]	O=C[C](O)C[SiH3] + [OH]	3.407
carboxy	O=C(O)C(O)(O)C[SiH3]	O=C(O)[C](O)C[SiH3] + [OH]	3.578
4-cyanophenyl	N#Cc1ccc(C(O)(O)C[SiH3])cc1	N#Cc1ccc([C](O)C[SiH3])cc1 + [OH]	3.729
2-oxopropyl	CC(=O)CC(O)(O)C[SiH3]	CC(=O)C[C](O)C[SiH3] + [OH]	4.294
H	OC(O)C[SiH3]	[OH] + O[CH]C[SiH3]	4.305
propargyl	C#CCC(O)(O)C[SiH3]	C#CC[C](O)C[SiH3] + [OH]	4.312

substituent	molecule	product	bond dissociation enthalpy (eV)
ethynyl	C#CCC(=S)OCO	C#C[CH]C(=S)OCO + [H]	3.494
cyano	N#CCC(=S)OCO	N#C[CH]C(=S)OCO + [H]	3.697
propargyl	C#CCCC(=S)OCO	C#CC[CH]C(=S)OCO + [H]	3.813
methoxymethyl	COCCC(=S)OCO	COC[CH]C(=S)OCO + [H]	3.830
acetyl	CC(=O)CC(=S)OCO	CC(=O)[CH]C(=S)OCO + [H]	3.914
H	CC(=S)OCO	[CH2]C(=S)OCO + [H]	3.970

## Hydrolysis of the C(=O)-O bond with O

substituent	molecule	product	reaction enthalpy (eV)
aminomethyl	CC(CS(C)(=O)=O)OC(=O)CCN	CC(O)CS(C)(=O)=O + NCCC(=O)O	0.082
H	CC(=O)OC(C)CS(C)(=O)=O	CC(=O)O + CC(O)CS(C)(=O)=O	0.091
ethyl	CCCC(=O)OC(C)CS(C)(=O)=O	CC(O)CS(C)(=O)=O + CCCC(=O)O	0.094
cyclobutyl	CC(CS(C)(=O)=O)OC(=O)CC1CCC1	CC(O)CS(C)(=O)=O + O=C(O)CC1CCC1	0.097
propargyl	C#CCCC(=O)OC(C)CS(C)(=O)=O	C#CCCC(=O)O + CC(O)CS(C)(=O)=O	0.099
trimethylsilyl	CC(CS(C)(=O)=O)OC(=O)C[Si](C)(C)C	CC(O)CS(C)(=O)=O + C[Si](C)(C)CC(=O)O	0.122
methoxymethyl	COCCC(=O)OC(C)CS(C)(=O)=O	CC(O)CS(C)(=O)=O + COCCC(=O)O	0.144
4-fluorophenyl	CC(CS(C)(=O)=O)OC(=O)Cc1ccc(F)cc1	CC(O)CS(C)(=O)=O + O=C(O)Cc1ccc(F)cc1	0.149